Calculated bond strengths (gas phase, 298.15 K, ±0.02 eV)

NNc1ccc[nH]1

bond: radicals formed | bond dissociation enthalpy (eV)
C-H: NNc1[c]cc[nH]1 + hydrogen atom, [H] | 5.182
C-H: NNc1cc[c][nH]1 + hydrogen atom, [H] | 5.181
C-H: NNc1c[c]c[nH]1 + hydrogen atom, [H] | 5.158
C-N: [NH]N + [c]1ccc[nH]1 | 3.836
N-H: NNC1=CC=C[N]1 + hydrogen atom, [H] | 3.417
N-H: [NH]Nc1ccc[nH]1 + hydrogen atom, [H] | 3.385
N-H: N[N]c1ccc[nH]1 + hydrogen atom, [H] | 3.027
N-N: amino radical, [NH2] + [NH]c1ccc[nH]1 | 1.795

NNc1cccc(Cl)c1

C-H: NNc1cc[c]c(Cl)c1 + hydrogen atom, [H] | 5.011
C-H: NNc1[c]c(Cl)ccc1 + hydrogen atom, [H] | 4.968
C-H: NNc1[c]ccc(Cl)c1 + hydrogen atom, [H] | 4.926
C-H: NNc1c[c]cc(Cl)c1 + hydrogen atom, [H] | 4.888
C-Cl: NNc1c[c]ccc1 + chlorine atom, [Cl] | 4.206
C-N: [NH]N + Clc1c[c]ccc1 | 3.665
N-H: [NH]Nc1cccc(Cl)c1 + hydrogen atom, [H] | 3.486
N-H: N[N]c1cccc(Cl)c1 + hydrogen atom, [H] | 3.294
N-N: amino radical, [NH2] + [NH]c1cccc(Cl)c1 | 2.386

NNc1cccc(F)c1

C-F: NNc1c[c]ccc1 + fluorine atom, [F] | 5.496
C-H: NNc1cc[c]c(F)c1 + hydrogen atom, [H] | 5.044
C-H: NNc1[c]c(F)ccc1 + hydrogen atom, [H] | 5.011
C-H: NNc1[c]ccc(F)c1 + hydrogen atom, [H] | 4.938
C-H: NNc1c[c]cc(F)c1 + hydrogen atom, [H] | 4.893
C-N: [NH]N + Fc1c[c]ccc1 | 3.671
N-H: [NH]Nc1cccc(F)c1 + hydrogen atom, [H] | 3.480
N-H: N[N]c1cccc(F)c1 + hydrogen atom, [H] | 3.295
N-N: amino radical, [NH2] + [NH]c1cccc(F)c1 | 2.387

NNc1cccc(S(=O)(=O)c2cnccn2)c1

C-H: NNc1cc[c]c(S(=O)(=O)c2cnccn2)c1 + hydrogen atom, [H] | 5.023
C-H: NNc1[c]c(S(=O)(=O)c2cnccn2)ccc1 + hydrogen atom, [H] | 4.990
C-H: NNc1[c]ccc(S(=O)(=O)c2cnccn2)c1 + hydrogen atom, [H] | 4.919
C-H: NNc1c[c]cc(S(=O)(=O)c2cnccn2)c1 + hydrogen atom, [H] | 4.903
C-H: NNc1cccc(S(=O)(=O)c2[c]nccn2)c1 + hydrogen atom, [H] | 4.775
C-H: NNc1cccc(S(=O)(=O)c2cnc[c]n2)c1 + hydrogen atom, [H] | 4.694
C-H: NNc1cccc(S(=O)(=O)c2cn[c]cn2)c1 + hydrogen atom, [H] | 4.676
C-N: [NH]N + O=S(=O)(c1c[c]ccc1)c1cnccn1 | 3.709
C-S: NNc1c[c]ccc1 + O=[S](=O)c1cnccn1 | 3.659
N-H: [NH]Nc1cccc(S(=O)(=O)c2cnccn2)c1 + hydrogen atom, [H] | 3.487
N-H: N[N]c1cccc(S(=O)(=O)c2cnccn2)c1 + hydrogen atom, [H] | 3.299
C-S: NNc1cccc([S](=O)=O)c1 + [c]1cnccn1 | 3.211
N-N: amino radical, [NH2] + [NH]c1cccc(S(=O)(=O)c2cnccn2)c1 | 2.433

NNc1ccccc1Br

C-H: NNc1cc[c]cc1Br + hydrogen atom, [H] | 4.939
C-H: NNc1ccc[c]c1Br + hydrogen atom, [H] | 4.922
C-H: NNc1c[c]ccc1Br + hydrogen atom, [H] | 4.898
C-H: NNc1[c]cccc1Br + hydrogen atom, [H] | 4.880
C-N: [NH]N + Brc1[c]cccc1 | 3.735
C-Br: NNc1[c]cccc1 + bromine atom, [Br] | 3.596
N-H: [NH]Nc1ccccc1Br + hydrogen atom, [H] | 3.458
N-H: N[N]c1ccccc1Br + hydrogen atom, [H] | 3.388
N-N: amino radical, [NH2] + [NH]c1ccccc1Br | 2.359

NNc1ccccc1Cl

C-H: NNc1ccc[c]c1Cl + hydrogen atom, [H] | 4.945
C-H: NNc1cc[c]cc1Cl + hydrogen atom, [H] | 4.942
C-H: NNc1c[c]ccc1Cl + hydrogen atom, [H] | 4.900
C-H: NNc1[c]cccc1Cl + hydrogen atom, [H] | 4.890
C-Cl: NNc1[c]cccc1 + chlorine atom, [Cl] | 4.232
C-N: [NH]N + Clc1[c]cccc1 | 3.747
N-H: [NH]Nc1ccccc1Cl + hydrogen atom, [H] | 3.460
N-H: N[N]c1ccccc1Cl + hydrogen atom, [H] | 3.391
N-N: amino radical, [NH2] + [NH]c1ccccc1Cl | 2.350

NNc1ccccc1F

C-F: NNc1[c]cccc1 + fluorine atom, [F] | 5.455
C-H: NNc1ccc[c]c1F + hydrogen atom, [H] | 4.986
C-H: NNc1cc[c]cc1F + hydrogen atom, [H] | 4.942
C-H: NNc1c[c]ccc1F + hydrogen atom, [H] | 4.911
C-H: NNc1[c]cccc1F + hydrogen atom, [H] | 4.908
C-N: [NH]N + Fc1[c]cccc1 | 3.714
N-H: [NH]Nc1ccccc1F + hydrogen atom, [H] | 3.466
N-H: N[N]c1ccccc1F + hydrogen atom, [H] | 3.333
N-N: amino radical, [NH2] + [NH]c1ccccc1F | 2.319

NNc1ccccc1NC(=O)c1ccccc1

C-H: NNc1cc[c]cc1NC(=O)c1ccccc1 + hydrogen atom, [H] | 4.912
C-H: NNc1ccc[c]c1NC(=O)c1ccccc1 + hydrogen atom, [H] | 4.898
C-H: NNc1ccccc1NC(=O)c1cc[c]cc1 + hydrogen atom, [H] | 4.895
C-H: NNc1c[c]ccc1NC(=O)c1ccccc1 + hydrogen atom, [H] | 4.892
C-H: NNc1ccccc1NC(=O)c1c[c]ccc1 + hydrogen atom, [H] | 4.890
C-H: NNc1[c]cccc1NC(=O)c1ccccc1 + hydrogen atom, [H] | 4.858
C-H: NNc1ccccc1NC(=O)c1[c]cccc1 + hydrogen atom, [H] | 4.794
C-N: NNc1[c]cccc1 + [NH]C(=O)c1ccccc1 | 4.722
C-C: NNc1ccccc1N[C]=O + phenyl radical, [c]1ccccc1 | 4.386
N-H: NNc1ccccc1[N]C(=O)c1ccccc1 + hydrogen atom, [H] | 3.829
C-N: [NH]N + O=C(Nc1[c]cccc1)c1ccccc1 | 3.671
N-H: [NH]Nc1ccccc1NC(=O)c1ccccc1 + hydrogen atom, [H] | 3.396
C-N: [NH]c1ccccc1NN + O=[C]c1ccccc1 | 3.332
N-H: N[N]c1ccccc1NC(=O)c1ccccc1 + hydrogen atom, [H] | 3.122
N-N: amino radical, [NH2] + [NH]c1ccccc1NC(=O)c1ccccc1 | 2.043